## Conformers of Nc1cnc(S)cn1 (computed, gas phase, atoms numbered as in the SMILES, hydrogens last, from a machine-learned potential, ±0.4 kJ/mol)

| conformer | shape | ΔE (kJ/mol) |
| --- | --- | --- |
| 1 | H9-N1-C2-C3 -29°; N4-C5-S6-H12 -1° | 0.0 |
| 2 | H9-N1-C2-C3 -29°; N4-C5-S6-H12 178° | 2.4 |